Calculated electron affinities of radicals (gas phase, 298.15 K, ±2 kJ/mol):

| radical | anion | electron affinity (kJ/mol) |
| --- | --- | --- |
| COCN(C)C(=O)[CH]S | COCN(C)C(=O)[CH-]S | 162.2 |
| [CH2]C(=O)NCc1ccc(OCc2nnno2)cc1 | [CH2-]C(=O)NCc1ccc(OCc2nnno2)cc1 | 181.9 |
| [NH]c1cnccc1CO | [NH-]c1cnccc1CO | 221.4 |
| CC1CCC(NCc2ncnnc2C(=O)O[CH]C(=O)O)CC1 | CC1CCC(NCc2ncnnc2C(=O)O[CH-]C(=O)O)CC1 | 248.1 |
| COCN(C)C(=O)C[S] | COCN(C)C(=O)C[S-] | 250.5 |
| Nc1cnccc1C[O] | Nc1cnccc1C[O-] | 262.8 |
| CC(=O)[N]Cc1ccc(OCc2nnno2)cc1 | CC(=O)[N-]Cc1ccc(OCc2nnno2)cc1 | 289.9 |
| CC1CCC(NCc2ncnnc2C(=O)OCC([O])=O)CC1 | CC1CCC(NCc2ncnnc2C(=O)OCC(=O)[O-])CC1 | 431.1 |